Computed bond dissociation enthalpies (gas phase, 298.15 K, machine-learned potential, ±0.5 kcal/mol)

FC1CCSCC1:

bond: radicals formed, bond dissociation enthalpy (kcal/mol)
C-F: [F] (fluorine atom) + [CH]1CCSCC1, 115.2
C-H: FC1[CH]CSCC1 + [H] (hydrogen atom), 99.5
C-H: F[C]1CCSCC1 + [H] (hydrogen atom), 98.3
C-H: FC1C[CH]SCC1 + [H] (hydrogen atom), 93.5

FC1CCc2scnc2C1:

C-F: [F] (fluorine atom) + [CH]1CCc2scnc2C1, 114.6
C-H: FC1CCc2s[c]nc2C1 + [H] (hydrogen atom), 111.2
C-H: FC1[CH]Cc2scnc2C1 + [H] (hydrogen atom), 100.7
C-H: F[C]1CCc2scnc2C1 + [H] (hydrogen atom), 98.7
C-H: FC1[CH]c2ncsc2CC1 + [H] (hydrogen atom), 89.6
C-H: FC1C[CH]c2scnc2C1 + [H] (hydrogen atom), 85.7